**Bond dissociation enthalpies of NCN1CCOC(S)C1 (calculated, isolated molecules, 298.15 K, ±0.02 eV)**

bond  radicals formed                           bond dissociation enthalpy (eV)
N-H   [NH]CN1CCOC(S)C1 + hydrogen atom ([H])    4.362
C-H   NCN1C[CH]OC(S)C1 + hydrogen atom ([H])    4.237
C-H   NCN1CCO[C](S)C1 + hydrogen atom ([H])     4.125
C-H   NCN1[CH]COC(S)C1 + hydrogen atom ([H])    4.057
C-H   N[CH]N1CCOC(S)C1 + hydrogen atom ([H])    4.015
C-H   NCN1[CH]C(S)OCC1 + hydrogen atom ([H])    3.987
S-H   NCN1CCOC([S])C1 + hydrogen atom ([H])     3.808
C-N   amino radical ([NH2]) + [CH2]N1CCOC(S)C1  3.527
C-N   [CH2]N + SC1C[N]CCO1                      3.366
C-S   NCN1C[CH]OCC1 + sulfanyl radical ([SH])   3.207